## Computed conformers (isolated molecules, atoms numbered as in the SMILES, hydrogens last, from a machine-learned potential, ±0.004 eV)

### CSc1ccc2nc(C(C)=O)[nH]c2c1

conformer	shape	ΔE (eV)
1	C1-S2-C3-C4 -38°; N7-C8-C9-C10 0°	0.000
2	C1-S2-C3-C4 117°; N7-C8-C9-C10 0°	0.021

### CSc1ccc2nc(C3CC3)[nH]c2c1

conformer	shape	ΔE (eV)
1	C1-S2-C3-C4 -70°; N7-C8-C9-C10 31°	0.000
2	C1-S2-C3-C4 62°; N7-C8-C9-C10 27°	0.003
3	C1-S2-C3-C4 -90°; N7-C8-C9-C10 30°	0.004
4	C1-S2-C3-C4 73°; N7-C8-C9-C10 -142°	0.069
5	C1-S2-C3-C4 -59°; N7-C8-C9-C10 -144°	0.072

### CSc1ccc2nc(CN)[nH]c2c1

conformer	shape	ΔE (eV)
1	C1-S2-C3-C4 180°; N7-C8-C9-N10 153°; C8-C9-N10-H21 -76°	0.000
2	C1-S2-C3-C4 67°; N7-C8-C9-N10 154°; C8-C9-N10-H21 -78°	0.009
3	C1-S2-C3-C4 -81°; N7-C8-C9-N10 -156°; C8-C9-N10-H21 -164°	0.010
4	C1-S2-C3-C4 -4°; N7-C8-C9-N10 153°; C8-C9-N10-H21 -78°	0.015
5	C1-S2-C3-C4 -66°; N7-C8-C9-N10 1°; C8-C9-N10-H21 59°	0.094

### CSc1ccc2nc(CO)[nH]c2c1

conformer	shape	ΔE (eV)
1	C1-S2-C3-C4 180°; N7-C8-C9-O10 -179°; C8-C9-O10-H21 -178°	0.000
2	C1-S2-C3-C4 -69°; N7-C8-C9-O10 -150°; C8-C9-O10-H21 74°	0.005
3	C1-S2-C3-C4 -64°; N7-C8-C9-O10 -150°; C8-C9-O10-H21 74°	0.005
4	C1-S2-C3-C4 -73°; N7-C8-C9-O10 170°; C8-C9-O10-H21 174°	0.009
5	C1-S2-C3-C4 -66°; N7-C8-C9-O10 -180°; C8-C9-O10-H21 179°	0.010

### CSc1ccc2nc(Cl)[nH]c2c1

conformer	shape	ΔE (eV)
1	C1-S2-C3-C4 -70°	0.000
2	C1-S2-C3-C4 59°	0.001

### CSc1ccc2nc(N(C)C)[nH]c2c1

conformer	shape	ΔE (eV)
1	C1-S2-C3-C4 -77°; N7-C8-N9-C10 -157°	0.000
2	C1-S2-C3-C4 -89°; N7-C8-N9-C10 17°	0.003